Calculated conformers (isolated molecules, atoms numbered as in the SMILES, hydrogens last, from a machine-learned potential, ±0.1 kcal/mol):

CC[C@H](c1nnc(Cn2nnc(OC)n2)o1)[C@H](CO)[N+](=O)[O-]

conformer,shape,relative energy (kcal/mol)
1,C1-C2-C3-C4 -174°; C2-C3-C4-N5 140°; N6-C7-C8-N9 -121°; C7-C8-N9-N10 -113°; N11-C12-O13-C14 -179°,0.00
2,C1-C2-C3-C4 -62°; C2-C3-C4-N5 -79°; N6-C7-C8-N9 116°; C7-C8-N9-N10 -20°; N11-C12-O13-C14 0°; hydrogen bond O19-H···N5 1.94 Å,0.69
3,C1-C2-C3-C4 -62°; C2-C3-C4-N5 146°; N6-C7-C8-N9 -118°; C7-C8-N9-N10 20°; N11-C12-O13-C14 -180°,0.73
4,C1-C2-C3-C4 -71°; C2-C3-C4-N5 -19°; N6-C7-C8-N9 -107°; C7-C8-N9-N10 105°; N11-C12-O13-C14 -1°,1.07
5,C1-C2-C3-C4 57°; C2-C3-C4-N5 -111°; N6-C7-C8-N9 127°; C7-C8-N9-N10 123°; N11-C12-O13-C14 1°,1.89

CC[C@H](n1cc2c(Cl)c(OC)ccc2c1O)S(C)(=O)=O

conformer,shape,relative energy (kcal/mol)
1,C1-C2-C3-N4 -65°; C2-C3-N4-C5 -29°; C7-C9-O10-C11 176°; C14-C15-O16-H33 -121°; C2-C3-S17-C18 73°; hydrogen bond O16-H···O19 1.90 Å,0.00
2,C1-C2-C3-N4 -65°; C2-C3-N4-C5 -29°; C7-C9-O10-C11 89°; C14-C15-O16-H33 -120°; C2-C3-S17-C18 72°; hydrogen bond O16-H···O19 1.91 Å,0.63
3,C1-C2-C3-N4 -65°; C2-C3-N4-C5 -29°; C7-C9-O10-C11 -88°; C14-C15-O16-H33 -121°; C2-C3-S17-C18 74°; hydrogen bond O16-H···O19 1.90 Å,0.71
4,C1-C2-C3-N4 -156°; C2-C3-N4-C5 -29°; C7-C9-O10-C11 176°; C14-C15-O16-H33 -122°; C2-C3-S17-C18 75°; hydrogen bond O16-H···O19 1.88 Å,1.44
5,C1-C2-C3-N4 -156°; C2-C3-N4-C5 -29°; C7-C9-O10-C11 -92°; C14-C15-O16-H33 -122°; C2-C3-S17-C18 77°; hydrogen bond O16-H···O19 1.89 Å,2.14

CC[C@]1(B(O)O/C=C/[C@H]2CCC[C@](CO)(C(N)=O)C2)CCCNC1

conformer,shape,relative energy (kcal/mol)
1,C1-C2-C3-B4 -58°; C2-C3-B4-O5 128°; C3-B4-O5-H30 -2°; C3-B4-O6-C7 -178°; B4-O6-C7-C8 -180°; C2 on C3 axial; B4 on C3 equatorial; C8 on C9 equatorial; C14 on C13 equatorial; C16 on C13 axial; hydrogen bond N17-H···O15 2.14 Å,0.00
2,C1-C2-C3-B4 -56°; C2-C3-B4-O5 119°; C3-B4-O5-H30 -1°; C3-B4-O6-C7 178°; B4-O6-C7-C8 168°; C2 on C3 axial; B4 on C3 equatorial; C8 on C9 equatorial; C14 on C13 equatorial; C16 on C13 axial; hydrogen bond N17-H···O15 2.05 Å,0.44
3,C1-C2-C3-B4 66°; C2-C3-B4-O5 28°; C3-B4-O5-H30 -6°; C3-B4-O6-C7 -174°; B4-O6-C7-C8 57°; C2 on C3 axial; B4 on C3 equatorial; C8 on C9 equatorial; C14 on C13 equatorial; C16 on C13 axial; hydrogen bond O15-H···O18 2.00 Å,2.54
4,C1-C2-C3-B4 -57°; C2-C3-B4-O5 128°; C3-B4-O5-H30 -2°; C3-B4-O6-C7 -178°; B4-O6-C7-C8 -176°; C2 on C3 axial; B4 on C3 equatorial; C8 on C9 equatorial; C14 on C13 equatorial; C16 on C13 axial,3.22
5,C1-C2-C3-B4 -60°; C2-C3-B4-O5 -37°; C3-B4-O5-H30 5°; C3-B4-O6-C7 174°; B4-O6-C7-C8 -56°; C2 on C3 axial; B4 on C3 equatorial; C8 on C9 equatorial; C14 on C13 equatorial; C16 on C13 axial,3.80

CC[C@]1(B(O)O/C=C/[C@@H]2CCC[C@@](CO)(C(N)=O)C2)CCCNC1

conformer,shape,relative energy (kcal/mol)
1,C1-C2-C3-B4 60°; C2-C3-B4-O5 -101°; C3-B4-O5-H30 176°; C3-B4-O6-C7 -176°; B4-O6-C7-C8 62°; hydrogen bond N17-H···O15 1.98 Å,0.00
2,C1-C2-C3-B4 59°; C2-C3-B4-O5 -109°; C3-B4-O5-H30 -4°; C3-B4-O6-C7 -179°; B4-O6-C7-C8 -179°; hydrogen bond N17-H···O15 1.96 Å,0.44
3,C1-C2-C3-B4 177°; C2-C3-B4-O5 97°; C3-B4-O5-H30 -176°; C3-B4-O6-C7 1°; B4-O6-C7-C8 -133°; C2 on C3 equatorial; B4 on C3 axial; C8 on C9 equatorial; C14 on C13 equatorial; C16 on C13 axial,0.53
4,C1-C2-C3-B4 -180°; C2-C3-B4-O5 -74°; C3-B4-O5-H30 -3°; C3-B4-O6-C7 -175°; B4-O6-C7-C8 -175°; hydrogen bond N17-H···O15 1.98 Å,1.75
5,C1-C2-C3-B4 -64°; C2-C3-B4-O5 -24°; C3-B4-O5-H30 5°; C3-B4-O6-C7 175°; B4-O6-C7-C8 -173°; hydrogen bond N17-H···O15 2.07 Å,3.33

CC[C@]1(Br)C[C@](CCO)(SC)C[C@H](C=O)CN1

conformer,shape,relative energy (kcal/mol)
1,C1-C2-C3-Br4 -71°; C5-C6-C7-C8 66°; C6-C7-C8-O9 73°; C7-C8-O9-H29 168°; C5-C6-S10-C11 60°,0.00
2,C1-C2-C3-Br4 63°; C5-C6-C7-C8 -83°; C6-C7-C8-O9 53°; C7-C8-O9-H29 -83°; C5-C6-S10-C11 -177°,2.33
3,C1-C2-C3-Br4 -179°; C5-C6-C7-C8 177°; C6-C7-C8-O9 -81°; C7-C8-O9-H29 -75°; C5-C6-S10-C11 -74°,2.81
4,C1-C2-C3-Br4 67°; C5-C6-C7-C8 175°; C6-C7-C8-O9 179°; C7-C8-O9-H29 -64°; C5-C6-S10-C11 -74°,3.63
5,C1-C2-C3-Br4 -65°; C5-C6-C7-C8 178°; C6-C7-C8-O9 173°; C7-C8-O9-H29 63°; C5-C6-S10-C11 64°,4.62

CC[C@]1(Br)C[C@](CCO)(SC)C[C@@H](C=O)CN1

conformer,shape,relative energy (kcal/mol)
1,C1-C2-C3-Br4 -69°; C5-C6-C7-C8 -49°; C6-C7-C8-O9 73°; C7-C8-O9-H29 42°; C5-C6-S10-C11 -72°,0.00
2,C1-C2-C3-Br4 176°; C5-C6-C7-C8 178°; C6-C7-C8-O9 -82°; C7-C8-O9-H29 171°; C5-C6-S10-C11 53°,0.20
3,C1-C2-C3-Br4 177°; C5-C6-C7-C8 175°; C6-C7-C8-O9 -84°; C7-C8-O9-H29 174°; C5-C6-S10-C11 -78°,2.16
4,C1-C2-C3-Br4 -70°; C5-C6-C7-C8 177°; C6-C7-C8-O9 178°; C7-C8-O9-H29 61°; C5-C6-S10-C11 -73°,2.16
5,C1-C2-C3-Br4 176°; C5-C6-C7-C8 -48°; C6-C7-C8-O9 -171°; C7-C8-O9-H29 -177°; C5-C6-S10-C11 -73°,2.55